Calculated bond dissociation enthalpy by substituent (isolated molecules, 298.15 K, machine-learned potential, ±2 kJ/mol)

substituent	molecule	product	bond dissociation enthalpy (kJ/mol)
ethyl	CCCC(C(=O)O)C(C)C	CCC[CH]C(C)C + O=[C]O	382
bromo	CC(C)C(CBr)C(=O)O	CC(C)[CH]CBr + O=[C]O	363
aminomethyl	CC(C)C(CCN)C(=O)O	CC(C)[CH]CCN + O=[C]O	383
2-oxopropyl	CC(=O)CCC(C(=O)O)C(C)C	CC(=O)CC[CH]C(C)C + O=[C]O	385
H	CC(C)C(C)C(=O)O	C[CH]C(C)C + O=[C]O	381
dimethylamino	CC(C)C(CN(C)C)C(=O)O	CC(C)[CH]CN(C)C + O=[C]O	387